Effects of one substituent (calculated, isolated molecules, 298.15 K, ±2 kJ/mol)

Addition of water to the C≡N bond with O

substituent	molecule	product	reaction enthalpy (kJ/mol)
acetoxy	CC(=O)OC(N)(C#N)CC1CC1	CC(=O)OC(N)(CC1CC1)C(N)=O	-103.0
chloromethyl	N#CC(N)(CCl)CC1CC1	NC(=O)C(N)(CCl)CC1CC1	-87.9
H	N#CC(N)CC1CC1	NC(=O)C(N)CC1CC1	-82.9
isopropyl	CC(C)C(N)(C#N)CC1CC1	CC(C)C(N)(CC1CC1)C(N)=O	-79.6
4-pyridyl	N#CC(N)(CC1CC1)c1ccncc1	NC(=O)C(N)(CC1CC1)c1ccncc1	-79.1
4-aminophenyl	N#CC(N)(CC1CC1)c1ccc(N)cc1	NC(=O)C(N)(CC1CC1)c1ccc(N)cc1	-78.5
2-hydroxyethyl	N#CC(N)(CCO)CC1CC1	NC(=O)C(N)(CCO)CC1CC1	-69.7

Loss of water

substituent	molecule	product	reaction enthalpy (kJ/mol)
amino	CC(=O)CC(N)O	CC(=O)C=CN + O	14.8
dimethylamino	CC(=O)CC(O)N(C)C	CC(=O)C=CN(C)C + O	22.1
silyl	CC(=O)CC(O)[SiH3]	CC(=O)C=C[SiH3] + O	23.6
2-furyl	CC(=O)CC(O)c1ccco1	CC(=O)C=Cc1ccco1 + O	23.7
isopropenyl	C=C(C)C(O)CC(C)=O	C=C(C)C=CC(C)=O + O	24.9
propynyl	CC#CC(O)CC(C)=O	CC#CC=CC(C)=O + O	25.0
2-thienyl	CC(=O)CC(O)c1cccs1	CC(=O)C=Cc1cccs1 + O	25.6
vinyl	C=CC(O)CC(C)=O	C=CC=CC(C)=O + O	26.4
trimethylsilyl	CC(=O)CC(O)[Si](C)(C)C	CC(=O)C=C[Si](C)(C)C + O	26.5
ethynyl	C#CC(O)CC(C)=O	C#CC=CC(C)=O + O	27.5
4-aminophenyl	CC(=O)CC(O)c1ccc(N)cc1	CC(=O)C=Cc1ccc(N)cc1 + O	27.9
acetamido	CC(=O)CC(O)NC(C)=O	CC(=O)C=CNC(C)=O + O	29.0
4-methoxyphenyl	COc1ccc(C(O)CC(C)=O)cc1	COc1ccc(C=CC(C)=O)cc1 + O	29.8
mercapto	CC(=O)CC(O)S	CC(=O)C=CS + O	30.7
4-methylphenyl	CC(=O)CC(O)c1ccc(C)cc1	CC(=O)C=Cc1ccc(C)cc1 + O	31.5
dihydroxyboryl	CC(=O)CC(O)B(O)O	CC(=O)C=CB(O)O + O	31.7
phenyl	CC(=O)CC(O)c1ccccc1	CC(=O)C=Cc1ccccc1 + O	33.0
4-fluorophenyl	CC(=O)CC(O)c1ccc(F)cc1	CC(=O)C=Cc1ccc(F)cc1 + O	34.0
4-chlorophenyl	CC(=O)CC(O)c1ccc(Cl)cc1	CC(=O)C=Cc1ccc(Cl)cc1 + O	34.6
4-(trifluoromethyl)phenyl	CC(=O)CC(O)c1ccc(C(F)(F)F)cc1	CC(=O)C=Cc1ccc(C(F)(F)F)cc1 + O	37.0
dimethylphosphino	CC(=O)CC(O)P(C)C	CC(=O)C=CP(C)C + O	37.5
4-pyridyl	CC(=O)CC(O)c1ccncc1	CC(=O)C=Cc1ccncc1 + O	38.0
4-nitrophenyl	CC(=O)CC(O)c1ccc([N+](=O)[O-])cc1	CC(=O)C=Cc1ccc([N+](=O)[O-])cc1 + O	38.5
methylthio	CSC(O)CC(C)=O	CSC=CC(C)=O + O	39.0
formyl	CC(=O)CC(O)C=O	CC(=O)C=CC=O + O	42.6
tert-butyl	CC(=O)CC(O)C(C)(C)C	CC(=O)C=CC(C)(C)C + O	43.1
methoxycarbonyl	COC(=O)C(O)CC(C)=O	COC(=O)C=CC(C)=O + O	45.9
acetyl	CC(=O)CC(O)C(C)=O	CC(=O)C=CC(C)=O + O	48.6
carboxy	CC(=O)CC(O)C(=O)O	CC(=O)C=CC(=O)O + O	50.1
2-oxopropyl	CC(=O)CC(O)CC(C)=O	CC(=O)C=CCC(C)=O + O	52.1
methoxy	COC(O)CC(C)=O	COC=CC(C)=O + O	56.0
trifluoromethyl	CC(=O)CC(O)C(F)(F)F	CC(=O)C=CC(F)(F)F + O	56.3
carbamoyl	CC(=O)CC(O)C(N)=O	CC(=O)C=CC(N)=O + O	59.2
chloro	CC(=O)CC(O)Cl	CC(=O)C=CCl + O	64.6
phenoxy	CC(=O)CC(O)Oc1ccccc1	CC(=O)C=COc1ccccc1 + O	65.4
bromo	CC(=O)CC(O)Br	CC(=O)C=CBr + O	67.0
methylsulfonyl	CC(=O)CC(O)S(C)(=O)=O	CC(=O)C=CS(C)(=O)=O + O	69.5
nitro	CC(=O)CC(O)[N+](=O)[O-]	CC(=O)C=C[N+](=O)[O-] + O	71.8
trifluoromethoxy	CC(=O)CC(O)OC(F)(F)F	CC(=O)C=COC(F)(F)F + O	71.9
fluoro	CC(=O)CC(O)F	CC(=O)C=CF + O	84.4

Proton affinity

substituent	molecule	product	proton affinity (kJ/mol)
nitro	CC(=O)Oc1cc([N+](=O)[O-])on1	CC(=O)Oc1cc([N+](=O)[O-])o[nH+]1	823.1
cyano	CC(=O)Oc1cc(C#N)on1	CC(=O)Oc1cc(C#N)o[nH+]1	831.3
trifluoromethyl	CC(=O)Oc1cc(C(F)(F)F)on1	CC(=O)Oc1cc(C(F)(F)F)o[nH+]1	845.3
methylsulfonyl	CC(=O)Oc1cc(S(C)(=O)=O)on1	CC(=O)Oc1cc(S(C)(=O)=O)o[nH+]1	852.0
formyl	CC(=O)Oc1cc(C=O)on1	CC(=O)Oc1cc(C=O)o[nH+]1	856.4
fluoro	CC(=O)Oc1cc(F)on1	CC(=O)Oc1cc(F)o[nH+]1	859.8
carboxy	CC(=O)Oc1cc(C(=O)O)on1	CC(=O)Oc1cc(C(=O)O)o[nH+]1	864.5
carbamoyl	CC(=O)Oc1cc(C(N)=O)on1	CC(=O)Oc1cc(C(N)=O)o[nH+]1	869.1
chloro	CC(=O)Oc1cc(Cl)on1	CC(=O)Oc1cc(Cl)o[nH+]1	869.1
acetyl	CC(=O)Oc1cc(C(C)=O)on1	CC(=O)Oc1cc(C(C)=O)o[nH+]1	870.1
bromo	CC(=O)Oc1cc(Br)on1	CC(=O)Oc1cc(Br)o[nH+]1	872.7
methoxycarbonyl	COC(=O)c1cc(OC(C)=O)no1	COC(=O)c1cc(OC(C)=O)[nH+]o1	874.0
H	CC(=O)Oc1ccon1	CC(=O)Oc1cco[nH+]1	880.7
ethynyl	C#Cc1cc(OC(C)=O)no1	C#Cc1cc(OC(C)=O)[nH+]o1	882.6
mercapto	CC(=O)Oc1cc(S)on1	CC(=O)Oc1cc(S)o[nH+]1	890.7
hydroxy	CC(=O)Oc1cc(O)on1	CC(=O)Oc1cc(O)o[nH+]1	891.7
hydroxymethyl	CC(=O)Oc1cc(CO)on1	CC(=O)Oc1cc(CO)o[nH+]1	899.3
vinyl	C=Cc1cc(OC(C)=O)no1	C=Cc1cc(OC(C)=O)[nH+]o1	899.5
acetoxy	CC(=O)Oc1cc(OC(C)=O)on1	CC(=O)Oc1cc(OC(C)=O)o[nH+]1	901.3
methyl	CC(=O)Oc1cc(C)on1	CC(=O)Oc1cc(C)o[nH+]1	902.5
ethyl	CCc1cc(OC(C)=O)no1	CCc1cc(OC(C)=O)[nH+]o1	905.6
methylthio	CSc1cc(OC(C)=O)no1	CSc1cc(OC(C)=O)[nH+]o1	906.6
benzyl	CC(=O)Oc1cc(Cc2ccccc2)on1	CC(=O)Oc1cc(Cc2ccccc2)o[nH+]1	907.1
aminomethyl	CC(=O)Oc1cc(CN)on1	CC(=O)Oc1cc(CN)o[nH+]1	908.2
methoxy	COc1cc(OC(C)=O)no1	COc1cc(OC(C)=O)[nH+]o1	908.6
isopropyl	CC(=O)Oc1cc(C(C)C)on1	CC(=O)Oc1cc(C(C)C)o[nH+]1	909.8
phenyl	CC(=O)Oc1cc(-c2ccccc2)on1	CC(=O)Oc1cc(-c2ccccc2)o[nH+]1	911.7
tert-butyl	CC(=O)Oc1cc(C(C)(C)C)on1	CC(=O)Oc1cc(C(C)(C)C)o[nH+]1	912.3
cyclopropyl	CC(=O)Oc1cc(C2CC2)on1	CC(=O)Oc1cc(C2CC2)o[nH+]1	913.2
acetamido	CC(=O)Nc1cc(OC(C)=O)no1	CC(=O)Nc1cc(OC(C)=O)[nH+]o1	914.2
amino	CC(=O)Oc1cc(N)on1	CC(=O)Oc1cc(N)o[nH+]1	924.0
dimethylamino	CC(=O)Oc1cc(N(C)C)on1	CC(=O)Oc1cc(N(C)C)o[nH+]1	946.6